Conformers (computed, isolated molecules, atoms numbered as in the SMILES, hydrogens last, ±0.1 kcal/mol)

C=C(C)/C=C/C=N\CN:

| conformer | shape | energy above the lowest (kcal/mol) |
| --- | --- | --- |
| 1 | C1-C2-C4-C5 180°; C4-C5-C6-N7 180°; C6-N7-C8-N9 180°; N7-C8-N9-H20 58° | 0.00 |
| 2 | C1-C2-C4-C5 180°; C4-C5-C6-N7 176°; C6-N7-C8-N9 75°; N7-C8-N9-H20 52° | 2.33 |
| 3 | C1-C2-C4-C5 179°; C4-C5-C6-N7 179°; C6-N7-C8-N9 167°; N7-C8-N9-H20 168° | 2.47 |
| 4 | C1-C2-C4-C5 -33°; C4-C5-C6-N7 180°; C6-N7-C8-N9 -179°; N7-C8-N9-H20 -58° | 3.25 |
| 5 | C1-C2-C4-C5 -37°; C4-C5-C6-N7 177°; C6-N7-C8-N9 -179°; N7-C8-N9-H20 -58° | 3.30 |

C=C(C)/C=C\C=N\CN:

| conformer | shape | energy above the lowest (kcal/mol) |
| --- | --- | --- |
| 1 | C1-C2-C4-C5 -179°; C4-C5-C6-N7 180°; C6-N7-C8-N9 122°; N7-C8-N9-H20 -59° | 0.00 |
| 2 | C1-C2-C4-C5 49°; C4-C5-C6-N7 -175°; C6-N7-C8-N9 -124°; N7-C8-N9-H20 -56° | 0.25 |
| 3 | C1-C2-C4-C5 -179°; C4-C5-C6-N7 -179°; C6-N7-C8-N9 -122°; N7-C8-N9-H20 -171° | 2.44 |

CC(=O)Nc1cccnc1Cl:

| conformer | shape | energy above the lowest (kcal/mol) |
| --- | --- | --- |
| 1 | C1-C2-N4-C5 -178°; C2-N4-C5-C6 -1° | 0.00 |
| 2 | C1-C2-N4-C5 0°; C2-N4-C5-C6 1° | 5.77 |

N[C@H](CO)Cc1ccc(F)cc1:

| conformer | shape | energy above the lowest (kcal/mol) |
| --- | --- | --- |
| 1 | H13-N1-C2-C3 169°; N1-C2-C3-O4 -59°; C2-C3-O4-H18 44°; N1-C2-C5-C6 179°; C2-C5-C6-C7 -94°; hydrogen bond O4-H···N1 2.28 Å | 0.00 |
| 2 | H13-N1-C2-C3 75°; N1-C2-C3-O4 56°; C2-C3-O4-H18 -40°; N1-C2-C5-C6 -61°; C2-C5-C6-C7 -74°; hydrogen bond O4-H···N1 2.21 Å | 0.10 |
| 3 | H13-N1-C2-C3 78°; N1-C2-C3-O4 56°; C2-C3-O4-H18 -41°; N1-C2-C5-C6 57°; C2-C5-C6-C7 -90°; hydrogen bond O4-H···N1 2.20 Å | 0.78 |
| 4 | H13-N1-C2-C3 76°; N1-C2-C3-O4 55°; C2-C3-O4-H18 -40°; N1-C2-C5-C6 -176°; C2-C5-C6-C7 -106°; hydrogen bond O4-H···N1 2.19 Å | 0.81 |
| 5 | H13-N1-C2-C3 -173°; N1-C2-C3-O4 63°; C2-C3-O4-H18 -171°; N1-C2-C5-C6 -63°; C2-C5-C6-C7 95° | 1.16 |

C[C@]1(Nc2ncc([Si](C)(C)C)[nH]2)[C@H](B(O)O)C[C@@H]2NCOC[C@]21F:

| conformer | shape | energy above the lowest (kcal/mol) |
| --- | --- | --- |
| 1 | C1-C2-N3-C4 -71°; C2-N3-C4-N5 5°; C6-C7-Si8-C9 -117°; C2-C13-B14-O15 -115°; C13-B14-O15-H41 -180°; C17 on C18 equatorial; F24 on C23 axial; C2 on C23 equatorial; hydrogen bond O16-H···N5 1.83 Å | 0.00 |
| 2 | C1-C2-N3-C4 -69°; C2-N3-C4-N5 1°; C6-C7-Si8-C9 124°; C2-C13-B14-O15 68°; C13-B14-O15-H41 -3°; C17 on C18 equatorial; F24 on C23 axial; C2 on C23 equatorial; hydrogen bond O15-H···N5 1.84 Å | 3.02 |
| 3 | C1-C2-N3-C4 -53°; C2-N3-C4-N5 150°; C6-C7-Si8-C9 4°; C2-C13-B14-O15 84°; C13-B14-O15-H41 -177°; C17 on C18 equatorial; F24 on C23 axial; C2 on C23 equatorial; hydrogen bond N12-H···O15 2.00 Å | 7.02 |
| 4 | C1-C2-N3-C4 173°; C2-N3-C4-N5 -108°; C6-C7-Si8-C9 -86°; C2-C13-B14-O15 82°; C13-B14-O15-H41 -179°; C17 on C18 equatorial; F24 on C23 axial; C2 on C23 equatorial | 9.70 |
| 5 | C1-C2-N3-C4 21°; C2-N3-C4-N5 -114°; C6-C7-Si8-C9 -127°; C2-C13-B14-O15 -96°; C13-B14-O15-H41 179°; C17 on C18 equatorial; F24 on C23 axial; C2 on C23 equatorial | 10.77 |

C[C@]1(Nc2ncc([Si](C)(C)C)[nH]2)[C@H](B(O)O)C[C@@H]2NCOC[C@@]21F:

| conformer | shape | energy above the lowest (kcal/mol) |
| --- | --- | --- |
| 1 | C1-C2-N3-C4 -43°; C2-N3-C4-N5 -86°; C6-C7-Si8-C9 -17°; C2-C13-B14-O15 65°; C13-B14-O15-H41 -9°; C17 on C18 equatorial; F24 on C23 equatorial; C2 on C23 axial; hydrogen bond O15-H···N5 1.82 Å | 0.00 |
| 2 | C1-C2-N3-C4 -75°; C2-N3-C4-N5 -3°; C6-C7-Si8-C9 126°; C2-C13-B14-O15 139°; C13-B14-O15-H41 -21°; C17 on C18 equatorial; F24 on C23 equatorial; C2 on C23 axial | 7.23 |